# Electron affinities of radicals, computed (gas phase, 298.15 K, from a machine-learned potential, ±0.5 kcal/mol)

| radical | anion | electron affinity (kcal/mol) |
| --- | --- | --- |
| O=C(O)N1C=C[N]C=C1 | O=C(O)N1C=C[N-]C=C1 | 28.5 |
| [O]B(O)N1C=CNC=C1 | [O-]B(O)N1C=CNC=C1 | 44.0 |
| OB(O)N1C=C[N]C=C1 | OB(O)N1C=C[N-]C=C1 | 20.5 |